**Conformers, calculated (isolated molecules, atoms numbered as in the SMILES, hydrogens last, ±0.4 kJ/mol)**

**CC(=O)N/C=N/C(=O)CCCO**

conformer	shape	energy above the lowest (kJ/mol)
1	C1-C2-N4-C5 0°; C2-N4-C5-N6 -178°; C5-N6-C7-O8 30°; N6-C7-C9-C10 174°; C7-C9-C10-C11 -80°; hydrogen bond O12-H···O8 2.15 Å	0.00
2	C1-C2-N4-C5 -179°; C2-N4-C5-N6 -180°; C5-N6-C7-O8 1°; N6-C7-C9-C10 180°; C7-C9-C10-C11 83°; hydrogen bond O12-H···O8 2.10 Å	1.34
3	C1-C2-N4-C5 -178°; C2-N4-C5-N6 -176°; C5-N6-C7-O8 34°; N6-C7-C9-C10 170°; C7-C9-C10-C11 69°; hydrogen bond O12-H···O8 1.87 Å	1.78
4	C1-C2-N4-C5 0°; C2-N4-C5-N6 179°; C5-N6-C7-O8 -22°; N6-C7-C9-C10 85°; C7-C9-C10-C11 -78°; hydrogen bond O12-H···N6 1.96 Å	4.53
5	C1-C2-N4-C5 -1°; C2-N4-C5-N6 -176°; C5-N6-C7-O8 42°; N6-C7-C9-C10 57°; C7-C9-C10-C11 67°	5.13

**CC(=O)N/C=N/C(=O)CCF**

conformer	shape	energy above the lowest (kJ/mol)
1	C1-C2-N4-C5 180°; C2-N4-C5-N6 -178°; C5-N6-C7-O8 29°; N6-C7-C9-C10 180°; C7-C9-C10-F11 180°	0.00
2	C1-C2-N4-C5 180°; C2-N4-C5-N6 176°; C5-N6-C7-O8 -34°; N6-C7-C9-C10 -158°; C7-C9-C10-F11 71°	1.13
3	C1-C2-N4-C5 -1°; C2-N4-C5-N6 -178°; C5-N6-C7-O8 29°; N6-C7-C9-C10 47°; C7-C9-C10-F11 59°	1.68
4	C1-C2-N4-C5 0°; C2-N4-C5-N6 178°; C5-N6-C7-O8 -26°; N6-C7-C9-C10 -161°; C7-C9-C10-F11 71°	1.69
5	C1-C2-N4-C5 0°; C2-N4-C5-N6 -180°; C5-N6-C7-O8 -1°; N6-C7-C9-C10 -180°; C7-C9-C10-F11 -180°	1.89

**CC(=O)N/C=N\C(=O)CCF**

conformer	shape	energy above the lowest (kJ/mol)
1	C1-C2-N4-C5 -180°; C2-N4-C5-N6 180°; C5-N6-C7-O8 0°; N6-C7-C9-C10 -179°; C7-C9-C10-F11 -180°; hydrogen bond N4-H···O8 1.86 Å	0.00
2	C1-C2-N4-C5 -179°; C2-N4-C5-N6 -179°; C5-N6-C7-O8 -6°; N6-C7-C9-C10 -163°; C7-C9-C10-F11 71°; hydrogen bond N4-H···O8 1.86 Å	0.16
3	C1-C2-N4-C5 179°; C2-N4-C5-N6 179°; C5-N6-C7-O8 1°; N6-C7-C9-C10 55°; C7-C9-C10-F11 179°; hydrogen bond N4-H···O8 1.86 Å	3.55

**CC(=O)N/C=N/C(=O)COC(C)=O**

conformer	shape	energy above the lowest (kJ/mol)
1	C1-C2-N4-C5 0°; C2-N4-C5-N6 -178°; C5-N6-C7-O8 28°; N6-C7-C9-O10 176°; C7-C9-O10-C11 -71°	0.00
2	C1-C2-N4-C5 -1°; C2-N4-C5-N6 -176°; C5-N6-C7-O8 43°; N6-C7-C9-O10 24°; C7-C9-O10-C11 62°	3.43
3	C1-C2-N4-C5 -1°; C2-N4-C5-N6 -175°; C5-N6-C7-O8 48°; N6-C7-C9-O10 26°; C7-C9-O10-C11 61°	3.54

**CC(=O)N/C=N\C(=O)Cc1ccncc1**

conformer	shape	energy above the lowest (kJ/mol)
1	C1-C2-N4-C5 -180°; C2-N4-C5-N6 179°; C5-N6-C7-O8 3°; N6-C7-C9-C10 76°; C7-C9-C10-C11 91°; hydrogen bond N4-H···O8 1.86 Å	0.00
2	C1-C2-N4-C5 -179°; C2-N4-C5-N6 179°; C5-N6-C7-O8 5°; N6-C7-C9-C10 75°; C7-C9-C10-C11 -84°; hydrogen bond N4-H···O8 1.86 Å	0.08
3	C1-C2-N4-C5 180°; C2-N4-C5-N6 178°; C5-N6-C7-O8 7°; N6-C7-C9-C10 75°; C7-C9-C10-C11 -91°; hydrogen bond N4-H···O8 1.87 Å	0.14
4	C1-C2-N4-C5 -179°; C2-N4-C5-N6 179°; C5-N6-C7-O8 4°; N6-C7-C9-C10 179°; C7-C9-C10-C11 -93°; hydrogen bond N4-H···O8 1.87 Å	1.67
5	C1-C2-N4-C5 -179°; C2-N4-C5-N6 -178°; C5-N6-C7-O8 -8°; N6-C7-C9-C10 -75°; C7-C9-C10-C11 89°; hydrogen bond N4-H···O8 1.87 Å	1.70

**CC(=O)NCC(=O)/N=C/C(=O)O**

conformer	shape	energy above the lowest (kJ/mol)
1	C1-C2-N4-C5 -173°; C2-N4-C5-C6 55°; N4-C5-C6-O7 43°; C5-C6-N8-C9 105°; N8-C9-C10-O11 179°; hydrogen bond O12-H···N8 2.08 Å	0.00
2	C1-C2-N4-C5 -175°; C2-N4-C5-C6 56°; N4-C5-C6-O7 43°; C5-C6-N8-C9 107°; N8-C9-C10-O11 -180°; hydrogen bond O12-H···N8 2.08 Å	0.18
3	C1-C2-N4-C5 179°; C2-N4-C5-C6 59°; N4-C5-C6-O7 -155°; C5-C6-N8-C9 -117°; N8-C9-C10-O11 -178°; hydrogen bond O12-H···N8 2.06 Å	1.56
4	C1-C2-N4-C5 179°; C2-N4-C5-C6 175°; N4-C5-C6-O7 5°; C5-C6-N8-C9 137°; N8-C9-C10-O11 -179°; hydrogen bond O12-H···N8 2.10 Å	4.91
5	C1-C2-N4-C5 179°; C2-N4-C5-C6 -179°; N4-C5-C6-O7 0°; C5-C6-N8-C9 -179°; N8-C9-C10-O11 -179°	15.71